## Enthalpies of isomers (calculated, gas phase, 298.15 K, machine-learned potential, ±0.013 eV)

### C16H16ClNO4S

| isomer | ΔH relative to the lowest isomer listed (eV) |
| --- | --- |
| N#Cc1c(SC(=O)CCl)cccc1[C@@H](O)[C@@H]1CC[C@@H]2OCO[C@H]12 | 0.000 |
| N#Cc1c(SC(=O)CCl)cccc1[C@@H](O)[C@@H]1CC[C@H]2OCO[C@@H]12 | 0.198 |
| N#Cc1c(SC(=O)CCl)cccc1[C@@H](O)[C@@H]1CC[C@@H]2OCO[C@@H]12 | 0.817 |
| N#Cc1c(SC(=O)CCl)cccc1[C@@H](O)[C@@H]1CC[C@H]2OCO[C@H]12 | 0.862 |

### C11H16N2O2S

| isomer | ΔH relative to the lowest isomer listed (eV) |
| --- | --- |
| C[C@@H](c1ccncc1O)[C@@]1(NO)CCCS1 | 0.000 |
| C[C@@H](c1ccncc1O)[C@]1(NO)CCCS1 | 0.002 |